# Acidities of O=CC=CC(O)O, computed (gas phase, 298.15 K, ±0.4 kcal/mol)

ion formed: atom, deprotonation enthalpy (kcal/mol)
O=CC=CC([O-])O: O, 349.2